Conformers (calculated, isolated molecules, atoms numbered as in the SMILES, hydrogens last, ±0.4 kJ/mol):

**CS[C@H]1C[C@@H]2CCCN[C@H]2CCN1**

| conformer | shape | ΔE (kJ/mol) |
| --- | --- | --- |
| 1 | C1-S2-C3-C4 77°; C4 on C5 equatorial; C11 on C10 equatorial | 0.0 |
| 2 | C1-S2-C3-C4 -62°; C4 on C5 equatorial; C11 on C10 equatorial | 1.3 |
| 3 | C1-S2-C3-C4 -54°; C4 on C5 equatorial; C11 on C10 equatorial | 6.0 |
| 4 | C1-S2-C3-C4 160°; C4 on C5 equatorial; C11 on C10 equatorial | 7.8 |
| 5 | C1-S2-C3-C4 79°; C4 on C5 equatorial; C11 on C10 equatorial | 10.5 |

**CS[C@H]1C[C@H]2CNC[C@H](N)[C@@]21[N+](=O)[O-]**

| conformer | shape | ΔE (kJ/mol) |
| --- | --- | --- |
| 1 | C1-S2-C3-C4 -180°; C8-C9-N10-H28 93°; C9-C11-N12-O13 136°; C4 on C5 equatorial; N10 on C9 axial; N12 on C11 axial; C3 on C11 equatorial | 0.0 |
| 2 | C1-S2-C3-C4 69°; C8-C9-N10-H28 96°; C9-C11-N12-O13 -50°; C4 on C5 equatorial; N10 on C9 axial; N12 on C11 axial; C3 on C11 equatorial | 9.6 |
| 3 | C1-S2-C3-C4 -179°; C8-C9-N10-H28 46°; C9-C11-N12-O13 141° | 9.7 |
| 4 | C1-S2-C3-C4 -180°; C8-C9-N10-H28 44°; C9-C11-N12-O13 137° | 11.2 |
| 5 | C1-S2-C3-C4 -179°; C8-C9-N10-H28 176°; C9-C11-N12-O13 -44° | 13.0 |

**CS[C@H]1C[C@@H]2CNC[C@H](N)[C@]21[N+](=O)[O-]**

| conformer | shape | ΔE (kJ/mol) |
| --- | --- | --- |
| 1 | C1-S2-C3-C4 179°; C8-C9-N10-H28 60°; C9-C11-N12-O13 -139°; C4 on C5 equatorial; N10 on C9 equatorial; N12 on C11 axial; C3 on C11 equatorial; hydrogen bond N10-H···O14 2.12 Å | 0.0 |
| 2 | C1-S2-C3-C4 179°; C8-C9-N10-H28 59°; C9-C11-N12-O13 -140°; C4 on C5 equatorial; N10 on C9 equatorial; N12 on C11 axial; C3 on C11 equatorial; hydrogen bond N10-H···O14 2.11 Å | 0.2 |
| 3 | C1-S2-C3-C4 -176°; C8-C9-N10-H28 -50°; C9-C11-N12-O13 -95°; C4 on C5 equatorial; N10 on C9 equatorial; N12 on C11 axial; C3 on C11 equatorial | 4.2 |
| 4 | C1-S2-C3-C4 78°; C8-C9-N10-H28 -68°; C9-C11-N12-O13 78°; C4 on C5 equatorial; N10 on C9 equatorial; N12 on C11 axial; C3 on C11 equatorial | 5.8 |
| 5 | C1-S2-C3-C4 -180°; C8-C9-N10-H28 -52°; C9-C11-N12-O13 -13°; hydrogen bond N7-H···O13 2.24 Å; hydrogen bond N10-H···O13 2.18 Å | 11.0 |

**CS[C@H]1C[C@H]2CNCN[C@]2(O[C@@H](C)S(C)(=O)=O)C1**

| conformer | shape | ΔE (kJ/mol) |
| --- | --- | --- |
| 1 | C1-S2-C3-C4 171°; N9-C10-O11-C12 -84°; C10-O11-C12-C13 58°; O11-C12-S14-C15 52°; C4 on C5 equatorial; O11 on C10 axial; C18 on C10 equatorial | 0.0 |
| 2 | C1-S2-C3-C4 170°; N9-C10-O11-C12 -79°; C10-O11-C12-C13 59°; O11-C12-S14-C15 53°; C4 on C5 equatorial; O11 on C10 axial; C18 on C10 equatorial | 4.2 |
| 3 | C1-S2-C3-C4 170°; N9-C10-O11-C12 -79°; C10-O11-C12-C13 60°; O11-C12-S14-C15 53°; C4 on C5 equatorial; O11 on C10 axial; C18 on C10 equatorial | 4.2 |
| 4 | C1-S2-C3-C4 61°; N9-C10-O11-C12 -79°; C10-O11-C12-C13 60°; O11-C12-S14-C15 52°; C4 on C5 equatorial; O11 on C10 axial; C18 on C10 equatorial | 6.8 |
| 5 | C1-S2-C3-C4 52°; N9-C10-O11-C12 -87°; C10-O11-C12-C13 66°; O11-C12-S14-C15 -59°; C4 on C5 equatorial; O11 on C10 axial; C18 on C10 equatorial | 16.4 |

**CS[C@H]1C[C@@H]2CNCN[C@]2(O[C@H](C)S(C)(=O)=O)C1**

| conformer | shape | ΔE (kJ/mol) |
| --- | --- | --- |
| 1 | C1-S2-C3-C4 62°; N9-C10-O11-C12 54°; C10-O11-C12-C13 -116°; O11-C12-S14-C15 48°; C4 on C5 equatorial; O11 on C10 equatorial; C18 on C10 axial | 0.0 |
| 2 | C1-S2-C3-C4 -68°; N9-C10-O11-C12 -45°; C10-O11-C12-C13 -125°; O11-C12-S14-C15 58°; C4 on C5 equatorial; O11 on C10 equatorial; C18 on C10 axial; hydrogen bond N9-H···O16 2.08 Å | 2.7 |
| 3 | C1-S2-C3-C4 177°; N9-C10-O11-C12 -63°; C10-O11-C12-C13 -97°; O11-C12-S14-C15 -53°; C4 on C5 axial; O11 on C10 axial; C18 on C10 equatorial | 3.7 |
| 4 | C1-S2-C3-C4 70°; N9-C10-O11-C12 -53°; C10-O11-C12-C13 -85°; O11-C12-S14-C15 -55°; C4 on C5 axial; O11 on C10 axial; C18 on C10 equatorial | 3.9 |
| 5 | C1-S2-C3-C4 61°; N9-C10-O11-C12 61°; C10-O11-C12-C13 -115°; O11-C12-S14-C15 46°; C4 on C5 equatorial; O11 on C10 equatorial; C18 on C10 axial | 6.1 |

**CS[C@H]1C[C@H]2CNCS[C@H]2CC[C@H]1C(C)(C)C**

| conformer | shape | ΔE (kJ/mol) |
| --- | --- | --- |
| 1 | C1-S2-C3-C4 -67°; C12-C13-C14-C15 177° | 0.0 |
| 2 | C1-S2-C3-C4 69°; C12-C13-C14-C15 94°; C4 on C5 axial; C11 on C10 equatorial | 0.4 |
| 3 | C1-S2-C3-C4 160°; C12-C13-C14-C15 -30°; C4 on C5 axial; C11 on C10 equatorial | 0.7 |
| 4 | C1-S2-C3-C4 161°; C12-C13-C14-C15 -79°; C4 on C5 equatorial; C11 on C10 axial | 5.6 |